Calculated conformers of CN(CC(F)(F)F)C(=O)CC=O (isolated molecules, atoms numbered as in the SMILES, hydrogens last, ±0.1 kcal/mol)

conformer,shape,energy above the lowest (kcal/mol)
1,C1-N2-C3-C4 76°; N2-C3-C4-F5 -64°; C1-N2-C8-O9 180°; N2-C8-C10-C11 85°; C8-C10-C11-O12 -116°,0.00
2,C1-N2-C3-C4 78°; N2-C3-C4-F5 -61°; C1-N2-C8-O9 3°; N2-C8-C10-C11 -76°; C8-C10-C11-O12 111°,0.01
3,C1-N2-C3-C4 -75°; N2-C3-C4-F5 -54°; C1-N2-C8-O9 177°; N2-C8-C10-C11 74°; C8-C10-C11-O12 -119°,0.57
4,C1-N2-C3-C4 75°; N2-C3-C4-F5 56°; C1-N2-C8-O9 -178°; N2-C8-C10-C11 -175°; C8-C10-C11-O12 -133°,0.59
5,C1-N2-C3-C4 75°; N2-C3-C4-F5 57°; C1-N2-C8-O9 -178°; N2-C8-C10-C11 -171°; C8-C10-C11-O12 138°,0.80